Calculated positions (Å) and forces (meV/Å, ±9), distorted molecules. Atoms in the order of the SMILES, hydrogens last

C=C(CO/C=C\COC)c1ccc(N)cc1:

Energy above the relaxed shape: 1107 meV

atom x y z Fx Fy Fz
C1 0.085 1.041 3.433 516 2506 3116
C2 -0.006 0.365 2.340 -1900 -2997 -1918
C3 -1.215 -0.608 2.160 1581 449 -267
O4 -1.821 -0.289 0.940 -102 999 -944
C5 -2.575 -1.226 0.357 -699 -2414 727
C6 -3.160 -1.149 -0.845 1781 2494 885
C7 -2.970 0.067 -1.702 -2706 1817 135
O8 -2.117 -0.104 -2.786 815 90 -178
C9 -0.751 -0.204 -2.351 -2025 -668 2088
C10 0.961 0.383 1.254 -34 -4109 -731
C11 1.342 -0.849 0.535 -37 2305 -196
C12 2.235 -0.818 -0.537 -245 1345 1140
C13 2.872 0.407 -0.909 -3287 513 4293
N14 3.724 0.456 -1.891 4061 810 -3137
C15 2.535 1.573 -0.156 -455 -881 -192
C16 1.562 1.504 0.880 2046 3481 -1033
H17 0.956 1.698 3.628 -618 -510 -126
H18 -0.703 1.064 4.205 483 -190 -553
H19 -0.861 -1.648 2.104 -53 177 304
H20 -1.926 -0.479 2.953 -259 -40 626
H21 -2.695 -2.170 0.966 95 1027 -611
H22 -3.706 -1.941 -1.203 -1123 -1767 -650
H23 -4.006 0.418 -2.140 1872 -875 626
H24 -2.670 0.947 -1.066 83 -824 -455
H25 -0.203 -0.293 -3.215 1435 -233 -1800
H26 -0.460 0.681 -1.773 5 -149 -37
H27 -0.667 -1.122 -1.712 280 834 -476
H28 0.877 -1.772 0.774 -294 -641 297
H29 2.508 -1.714 -1.046 34 -540 -300
H30 4.215 -0.406 -2.108 -272 317 -20
H31 4.391 1.254 -1.858 -931 -1011 -192
H32 2.980 2.542 -0.409 -126 -477 76
H33 1.338 2.459 1.410 76 -842 -497

C#CC[C@@H]1NC(=O)[C@H]1CC(=O)O:

Energy above the relaxed shape: 570 meV

atom x y z Fx Fy Fz
C1 0.344 3.595 1.851 38 17 -33
C2 -0.187 2.684 1.267 -953 -1144 82
C3 -0.851 1.493 0.615 5880 5051 -5631
C4 0.310 0.592 0.077 -827 -318 676
N5 1.227 1.126 -0.933 -336 295 265
C6 0.928 0.197 -1.890 -99 -102 -87
O7 1.348 -0.013 -2.997 22 29 63
C8 -0.112 -0.467 -0.970 96 -47 -20
C9 0.158 -1.914 -0.639 -7 -13 -16
C10 -0.758 -2.409 0.446 53 -50 -52
O11 -1.554 -1.734 1.045 -37 39 38
O12 -0.582 -3.721 0.690 -5 21 4
H13 0.794 4.402 2.374 29 14 -59
H14 -1.313 1.929 -0.330 -1 -706 1224
H15 -1.470 1.016 1.173 -3933 -3053 3603
H16 0.830 0.167 0.938 92 -44 -65
H17 1.903 1.871 -0.904 -21 16 6
H18 -1.134 -0.325 -1.319 18 3 2
H19 0.041 -2.548 -1.518 -6 -7 2
H20 1.187 -2.055 -0.298 -1 1 -1
H21 -1.195 -3.953 1.399 -1 -4 3

CS(=O)(=O)COCc1ccco1:

Energy above the relaxed shape: 5243 meV

atom x y z Fx Fy Fz
C1 1.832 -2.074 2.224 1975 -8991 538
S2 1.407 -0.618 1.952 -6258 14379 1826
O3 -0.018 -0.338 2.550 3605 -2119 -2151
O4 2.299 0.485 2.482 -455 -3353 -1359
C5 1.233 -0.245 0.092 1870 -5440 3046
O6 0.428 -1.182 -0.388 -2727 -2108 -2846
C7 -1.019 -0.873 -0.598 2167 2204 6692
C8 -1.261 0.427 -1.083 553 1003 -4834
C9 -1.472 1.669 -0.759 -2129 3594 7020
C10 -1.671 2.514 -1.868 -1870 7679 5805
C11 -1.454 1.823 -2.856 2787 -6253 -10799
O12 -1.202 0.564 -2.504 633 -3378 96
H13 0.986 -2.811 1.681 2644 1819 1179
H14 2.949 -2.157 1.884 -2114 -506 482
H15 1.743 -2.261 3.334 201 240 -1173
H16 2.213 -0.453 -0.223 1403 147 -875
H17 0.983 0.695 0.055 -1545 5185 -109
H18 -1.599 -1.526 -1.076 -963 -3326 -2381
H19 -1.404 -0.878 0.486 289 31 -1386
H20 -1.686 2.037 0.348 699 -882 -2467
H21 -1.957 3.593 -1.892 470 -1229 427
H22 -1.217 1.775 -4.059 -1237 1301 3269

CC#C/C=C/C=C/C=C/C1CCC1:

Energy above the relaxed shape: 1363 meV

atom x y z Fx Fy Fz
C1 -3.103 -6.891 1.439 1698 989 2280
C2 -2.236 -5.660 1.507 -703 -583 -149
C3 -1.560 -4.651 1.554 -341 106 324
C4 -0.841 -3.422 1.688 1245 -128 913
C5 -0.923 -2.409 0.793 501 -701 1394
C6 -0.096 -1.251 0.877 1101 -1292 2993
C7 -0.165 -0.258 0.040 963 3011 -1367
C8 0.665 0.945 0.095 -227 1208 -211
C9 0.576 2.009 -0.768 567 -359 -167
C10 1.470 3.271 -0.793 -1081 -3630 4953
C11 0.814 4.604 -0.853 -3734 1525 3301
C12 1.956 5.104 -1.625 2383 -105 863
C13 2.303 3.617 -1.925 87 -74 -4321
H14 -3.306 -7.154 0.448 -388 -420 -1404
H15 -2.545 -7.694 1.953 -242 150 -479
H16 -4.011 -6.768 2.030 -51 226 -285
H17 -0.095 -3.323 2.561 -1221 -271 -1467
H18 -1.652 -2.460 0.037 -688 -106 -1055
H19 0.623 -1.186 1.757 -898 -171 -1210
H20 -0.824 -0.266 -0.782 -890 -300 -857
H21 1.317 1.038 0.962 190 -81 -213
H22 -0.149 1.960 -1.593 196 -102 227
H23 2.077 3.177 0.166 -404 329 -1034
H24 -0.130 4.533 -1.407 293 75 -350
H25 0.441 5.156 0.164 1237 -1303 -2185
H26 1.747 5.746 -2.401 -220 1377 -1807
H27 2.724 5.561 -0.963 -410 -319 -448
H28 3.361 3.300 -1.967 -660 55 -98
H29 1.693 3.254 -2.905 1696 893 1863

CN(C)C1=CC(=O)OC1=O:

Energy above the relaxed shape: 1351 meV

atom x y z Fx Fy Fz
C1 -0.306 1.793 0.541 -1091 69 2668
N2 0.211 0.458 0.639 1998 3095 2440
C3 1.474 0.419 1.418 775 -4751 -1792
C4 -0.159 -0.361 -0.262 -3279 -3188 -3378
C5 -1.228 -0.260 -1.236 5447 -3196 3459
C6 -1.299 -1.499 -1.886 -2577 -2413 -2599
O7 -2.055 -1.932 -2.777 2337 1297 2422
O8 -0.360 -2.416 -1.292 -1877 -512 -2074
C9 0.281 -1.837 -0.330 -267 2501 -618
O10 1.121 -2.395 0.263 2118 -1077 2144
H11 -1.378 1.760 0.561 -703 -83 90
H12 0.010 2.383 1.416 -68 -346 -412
H13 -0.057 2.309 -0.312 1034 942 -2199
H14 2.268 0.880 0.842 25 478 13
H15 1.788 -0.769 1.404 -750 3101 615
H16 1.387 0.838 2.395 -357 117 460
H17 -1.740 0.542 -1.440 -2765 3970 -1238

N#CCCC(=O)NCc1ccncc1:

Energy above the relaxed shape: 368 meV

atom x y z Fx Fy Fz
N1 3.175 -0.274 -0.675 -7 16 3
C2 2.960 0.856 -0.790 3 -33 -4
C3 2.620 2.276 -0.886 -33 -12 -30
C4 1.432 2.604 0.019 -85 -85 157
C5 0.195 1.883 -0.484 239 589 -1813
O6 -0.117 1.926 -1.661 308 348 -849
N7 -0.553 1.219 0.362 2093 -489 6596
C8 -1.670 0.409 0.116 -1021 -445 -1122
C9 -1.429 -1.070 0.285 74 1 33
C10 -0.217 -1.660 -0.059 23 -3 11
C11 -0.073 -3.034 0.094 -29 -9 -1
N12 -1.034 -3.840 0.554 26 9 1
C13 -2.192 -3.263 0.882 12 50 -16
C14 -2.435 -1.899 0.770 22 -9 -6
H15 2.356 2.499 -1.918 -7 -4 17
H16 3.492 2.866 -0.612 -4 8 11
H17 1.657 2.350 1.055 10 8 3
H18 1.233 3.674 -0.035 -17 -24 -2
H19 -0.134 1.139 1.381 -1240 248 -2877
H20 -1.898 0.634 -0.924 -377 -233 -161
H21 -2.523 0.713 0.723 39 54 40
H22 0.610 -1.076 -0.438 7 9 -4
H23 0.863 -3.509 -0.168 -2 4 2
H24 -2.963 -3.923 1.258 -11 -8 3
H25 -3.395 -1.495 1.060 -22 11 6